Geometry (calculated, isolated molecules, Å, at the energy minimum)

**C#Cc1ccc(C#N)nc1, C8H4N2**

Rotational constants (GHz): 5.859, 0.728, 0.647

14
C8H4N2
H 2.03 -0.75 4.10
H 0.12 -2.32 0.43
C 1.03 -0.42 2.09
C 0.20 1.06 0.31
C -0.42 1.20 -0.93
N -1.96 0.28 -3.91
H -0.60 2.16 -1.37
H 0.52 1.93 0.87
C -1.45 0.15 -2.88
C 1.56 -0.60 3.15
N -0.62 -1.20 -1.13
C 0.41 -0.22 0.82
C -0.02 -1.31 0.05
C -0.80 0.04 -1.60

**C1CC1[C@@H]1CC[C@@H]1C1CC1, C10H16**

Rotational constants (GHz): 1.879, 1.053, 0.743

26
C10H16
H -3.01 1.41 -0.87
C -1.21 0.96 0.36
C -1.59 -1.54 0.61
H -2.38 -1.28 1.31
H 2.73 1.33 -1.17
C -2.37 1.81 -0.09
C -1.03 -0.39 -0.26
H 1.49 0.64 0.88
H -1.37 -0.36 -1.30
H 0.17 -2.78 1.33
H 2.00 -0.07 -2.08
C 0.39 -1.00 -0.06
C 2.33 0.32 -1.13
H -2.88 2.42 0.64
C -0.16 -1.76 1.17
C -0.96 2.19 -0.47
C 1.57 -0.10 0.10
H -0.66 2.04 -1.49
H 3.03 -1.68 -0.46
H 0.59 -1.72 -0.86
H -0.00 -1.19 2.09
H -1.91 -2.39 0.01
H -0.96 1.03 1.41
C 2.95 -0.65 -0.15
H 3.76 -0.29 0.46
H -0.53 3.05 0.01

**CC[C@H](O)C(=O)OCC=O, C6H10O4**

Rotational constants (GHz): 2.113, 0.965, 0.816

20
C6H10O4
O -0.30 2.07 1.42
O -0.77 0.76 -1.47
O -1.41 -0.24 0.45
H 2.66 -0.02 -0.82
C -2.25 0.88 0.70
C -0.69 -0.15 -0.68
H 0.55 -0.44 -2.54
H 1.65 0.77 0.40
H -2.11 2.94 1.44
H -2.78 1.18 -0.21
H -0.39 -2.24 -0.77
C -1.49 2.06 1.23
C 2.21 -0.14 0.17
H 3.01 -0.23 0.90
C 0.23 -1.34 -0.87
H 0.85 -1.48 1.17
C 1.32 -1.37 0.20
H 1.91 -2.27 0.01
O 0.77 -1.30 -2.17
H -2.97 0.56 1.44

**C/N=C(/CCN)[C@H]1CO1, C6H12N2O**

Rotational constants (GHz): 1.862, 1.481, 1.007

21
C6H12N2O
H 0.50 -0.25 -1.93
N -1.40 1.01 0.37
H 2.53 -0.25 -0.38
C -0.61 -2.35 -0.14
C 1.48 1.41 -0.97
H -2.48 -0.41 1.53
H -0.81 -3.22 0.47
H 3.13 1.14 0.22
H -1.43 0.67 2.45
C 0.22 0.63 -1.35
O 0.75 -1.93 -0.17
C -0.53 0.22 -0.11
H 2.03 1.66 -1.89
H -0.08 -1.10 1.59
C -2.10 0.61 1.59
H -1.12 -2.30 -1.09
H 1.18 2.34 -0.49
H -2.93 1.28 1.75
H -0.42 1.27 -1.95
N 2.27 0.65 -0.00
C -0.19 -1.10 0.51

**C/N=C(\CCN)[C@H]1CO1, C6H12N2O**

Rotational constants (GHz): 1.976, 1.381, 0.974

21
C6H12N2O
C -1.40 -0.80 0.61
C 0.85 -1.94 -1.46
N 1.21 -0.55 -1.25
H -3.04 0.25 -0.00
C 1.32 1.46 -0.08
O 1.64 1.93 1.24
H 0.64 -2.50 -0.55
H 1.66 -2.43 -2.00
H -1.92 -1.13 1.51
H 2.02 1.75 -0.85
C 0.86 0.04 -0.18
H -1.46 -1.62 -0.11
H 0.11 0.17 1.80
H -0.04 -1.99 -2.11
N -2.05 0.42 0.13
C 0.06 -0.53 0.97
H -0.45 2.23 0.99
H 0.52 -1.46 1.30
H 0.64 3.52 0.25
C 0.51 2.50 0.57
H -1.68 0.68 -0.78

**COCC(OC)(OC)B(O)O, C5H13BO5**

Rotational constants (GHz): 1.238, 0.931, 0.743

24
C5H13BO5
H -1.37 -0.43 3.68
C -1.59 -0.79 2.68
O -0.67 -0.20 1.80
C 0.90 -0.17 -2.65
C -0.91 2.09 -0.53
H -0.85 -1.70 0.38
H -1.51 -1.88 2.66
H 2.22 1.23 0.53
H -0.65 3.13 -0.67
O 2.59 0.34 0.57
H 1.13 0.89 -2.69
C -0.89 -0.61 0.47
B 1.66 -0.54 0.14
H -1.42 1.71 -1.42
C 0.22 -0.03 -0.38
O -0.11 -0.44 -1.69
H -2.62 -0.52 2.42
H 2.77 -2.08 0.47
H 0.51 -0.50 -3.61
H 1.81 -0.73 -2.42
O 1.90 -1.87 0.12
H -1.57 2.00 0.33
O 0.30 1.39 -0.30
H -1.87 -0.27 0.11